Calculated positions (Å), a relaxed molecule. Atoms in the order of the SMILES, hydrogens last

# CCOC(C)=N

atom x y z
C1 -0.652 1.676 -1.683
C2 0.197 0.537 -1.180
O3 -0.285 0.195 0.125
C4 0.370 -0.799 0.751
C5 -0.252 -1.079 2.084
N6 1.364 -1.374 0.207
H7 -0.575 2.536 -1.020
H8 -1.697 1.383 -1.749
H9 -0.314 1.975 -2.675
H10 0.128 -0.341 -1.821
H11 1.249 0.808 -1.108
H12 -0.310 -0.161 2.665
H13 -1.268 -1.444 1.943
H14 0.323 -1.819 2.631
H15 1.723 -2.092 0.826